**Electron affinities of radicals (computed, gas phase, 298.15 K, ±2 kJ/mol)**

{"radical": "O=C([CH]S)OCC1CC1", "anion": "O=C([CH-]S)OCC1CC1", "electron_affinity_kj_per_mol": 165.3}
{"radical": "O=C(C[S])OCC1CC1", "anion": "O=C(C[S-])OCC1CC1", "electron_affinity_kj_per_mol": 236.3}